Computed conformers (gas phase, atoms numbered as in the SMILES, hydrogens last, machine-learned potential, ±0.4 kJ/mol)

CN[C@]12C[C@H](NN)COC[C@@H]1C[C@H](C(N)=O)N[C@@H]2F:

{"conformer": "1", "shape": "C1-N2-C3-C4 -47°; C4-C5-N6-N7 173°; C5-N6-N7-H28 -85°; C12-C13-C14-N15 -147°; C13-C14-N15-H38 -176°; N2 on C3 axial; C4 on C3 equatorial; C10 on C11 equatorial; C14 on C13 equatorial; F19 on C18 equatorial", "relative_energy_kj_per_mol": 0.0}
{"conformer": "2", "shape": "C1-N2-C3-C4 70°; C4-C5-N6-N7 75°; C5-N6-N7-H28 -153°; C12-C13-C14-N15 -148°; C13-C14-N15-H38 1°; N2 on C3 axial; C4 on C3 equatorial; C10 on C11 equatorial; C14 on C13 equatorial; F19 on C18 equatorial", "relative_energy_kj_per_mol": 4.8}
{"conformer": "3", "shape": "C1-N2-C3-C4 69°; C4-C5-N6-N7 180°; C5-N6-N7-H28 33°; C12-C13-C14-N15 -148°; C13-C14-N15-H38 -177°; N2 on C3 axial; C4 on C3 equatorial; C10 on C11 equatorial; C14 on C13 equatorial; F19 on C18 equatorial", "relative_energy_kj_per_mol": 7.7}
{"conformer": "4", "shape": "C1-N2-C3-C4 -42°; C4-C5-N6-N7 -52°; C5-N6-N7-H28 31°; C12-C13-C14-N15 -103°; C13-C14-N15-H38 173°; N2 on C3 axial; C4 on C3 equatorial; C10 on C11 equatorial; C14 on C13 equatorial; F19 on C18 equatorial", "relative_energy_kj_per_mol": 8.3}
{"conformer": "5", "shape": "C1-N2-C3-C4 -74°; C4-C5-N6-N7 64°; C5-N6-N7-H28 -90°; C12-C13-C14-N15 102°; C13-C14-N15-H38 177°; N2 on C3 axial; C4 on C3 equatorial; C10 on C11 equatorial; C14 on C13 equatorial; F19 on C18 equatorial", "relative_energy_kj_per_mol": 9.6}

CN[C@]12C[C@H](OC(F)(F)F)CC[C@H](/C=N/O)C[C@H]1CC[C@@H]2C:

{"conformer": "1", "shape": "C1-N2-C3-C4 73°; C4-C5-O6-C7 107°; C5-O6-C7-F8 -178°; C12-C13-C14-N15 -8°; C14-N15-O16-H36 -179°", "relative_energy_kj_per_mol": 0.0}
{"conformer": "2", "shape": "C1-N2-C3-C4 73°; C4-C5-O6-C7 108°; C5-O6-C7-F8 -58°; C12-C13-C14-N15 -128°; C14-N15-O16-H36 -180°", "relative_energy_kj_per_mol": 1.3}
{"conformer": "3", "shape": "C1-N2-C3-C4 73°; C4-C5-O6-C7 105°; C5-O6-C7-F8 62°; C12-C13-C14-N15 116°; C14-N15-O16-H36 -180°", "relative_energy_kj_per_mol": 3.4}
{"conformer": "4", "shape": "C1-N2-C3-C4 56°; C4-C5-O6-C7 117°; C5-O6-C7-F8 60°; C12-C13-C14-N15 3°; C14-N15-O16-H36 180°", "relative_energy_kj_per_mol": 8.2}

CN[C@]12C[C@H](OC(F)(F)F)CC[C@@H](/C=N\O)C[C@H]1CC[C@H]2C:

{"conformer": "1", "shape": "C1-N2-C3-C4 -74°; C4-C5-O6-C7 111°; C5-O6-C7-F8 -59°; C12-C13-C14-N15 -152°; C14-N15-O16-H36 178°", "relative_energy_kj_per_mol": 0.0}
{"conformer": "2", "shape": "C1-N2-C3-C4 -68°; C4-C5-O6-C7 132°; C5-O6-C7-F8 177°; C12-C13-C14-N15 -162°; C14-N15-O16-H36 179°", "relative_energy_kj_per_mol": 3.8}
{"conformer": "3", "shape": "C1-N2-C3-C4 -75°; C4-C5-O6-C7 167°; C5-O6-C7-F8 -160°; C12-C13-C14-N15 -82°; C14-N15-O16-H36 -179°", "relative_energy_kj_per_mol": 6.5}
{"conformer": "4", "shape": "C1-N2-C3-C4 -69°; C4-C5-O6-C7 133°; C5-O6-C7-F8 -64°; C12-C13-C14-N15 -106°; C14-N15-O16-H36 -180°", "relative_energy_kj_per_mol": 8.2}
{"conformer": "5", "shape": "C1-N2-C3-C4 -66°; C4-C5-O6-C7 132°; C5-O6-C7-F8 -63°; C12-C13-C14-N15 72°; C14-N15-O16-H36 -179°", "relative_energy_kj_per_mol": 13.6}

CN[C@]12C[C@H](S(N)(=O)=O)[C@H]1C[C@@H](SCOCCc1nnco1)O2:

{"conformer": "1", "shape": "C1-N2-C3-C4 173°; C4-C5-S6-N7 -173°; C5-S6-N7-H31 -112°; C11-C12-S13-C14 179°; C12-S13-C14-O15 71°", "relative_energy_kj_per_mol": 0.0}
{"conformer": "2", "shape": "C1-N2-C3-C4 164°; C4-C5-S6-N7 70°; C5-S6-N7-H31 113°; C11-C12-S13-C14 170°; C12-S13-C14-O15 98°", "relative_energy_kj_per_mol": 11.7}
{"conformer": "3", "shape": "C1-N2-C3-C4 172°; C4-C5-S6-N7 69°; C5-S6-N7-H31 -120°; C11-C12-S13-C14 -65°; C12-S13-C14-O15 -55°", "relative_energy_kj_per_mol": 15.1}
{"conformer": "4", "shape": "C1-N2-C3-C4 174°; C4-C5-S6-N7 -173°; C5-S6-N7-H31 -112°; C11-C12-S13-C14 -179°; C12-S13-C14-O15 68°", "relative_energy_kj_per_mol": 15.6}
{"conformer": "5", "shape": "C1-N2-C3-C4 173°; C4-C5-S6-N7 -53°; C5-S6-N7-H31 114°; C11-C12-S13-C14 168°; C12-S13-C14-O15 95°", "relative_energy_kj_per_mol": 16.2}

CN[C@]12C[C@H](S(N)(=O)=O)[C@@H]1C[C@H](SCOCCc1nnco1)O2:

{"conformer": "1", "shape": "C1-N2-C3-C4 -85°; C4-C5-S6-N7 6°; C5-S6-N7-H31 -85°; C11-C12-S13-C14 167°; C12-S13-C14-O15 -62°; hydrogen bond N7-H···N2 2.29 Å", "relative_energy_kj_per_mol": 0.0}
{"conformer": "2", "shape": "C1-N2-C3-C4 -86°; C4-C5-S6-N7 -3°; C5-S6-N7-H31 77°; C11-C12-S13-C14 177°; C12-S13-C14-O15 -64°; hydrogen bond N7-H···N2 2.07 Å", "relative_energy_kj_per_mol": 16.9}
{"conformer": "3", "shape": "C1-N2-C3-C4 -63°; C4-C5-S6-N7 -97°; C5-S6-N7-H31 53°; C11-C12-S13-C14 -178°; C12-S13-C14-O15 -65°; hydrogen bond N7-H···N2 2.08 Å", "relative_energy_kj_per_mol": 20.7}
{"conformer": "4", "shape": "C1-N2-C3-C4 -84°; C4-C5-S6-N7 7°; C5-S6-N7-H31 -86°; C11-C12-S13-C14 72°; C12-S13-C14-O15 -65°", "relative_energy_kj_per_mol": 24.3}
{"conformer": "5", "shape": "C1-N2-C3-C4 -79°; C4-C5-S6-N7 -176°; C5-S6-N7-H31 -115°; C11-C12-S13-C14 163°; C12-S13-C14-O15 -65°; hydrogen bond N2-H···O8 1.94 Å", "relative_energy_kj_per_mol": 28.2}

CN[C@]12C[C@H](S[C@@H](C(C)=O)c3ccn[nH]3)C[C@@H]1C[C@H](C)CO2:

{"conformer": "1", "shape": "C1-N2-C3-C4 -77°; C4-C5-S6-C7 152°; C5-S6-C7-C8 -75°; S6-C7-C8-C9 -83°; S6-C7-C11-C12 77°; N2 on C3 axial; C4 on C3 equatorial; C16 on C17 equatorial; C20 on C19 equatorial; hydrogen bond N15-H···O10 2.08 Å", "relative_energy_kj_per_mol": 0.0}
{"conformer": "2", "shape": "C1-N2-C3-C4 -73°; C4-C5-S6-C7 -55°; C5-S6-C7-C8 142°; S6-C7-C8-C9 67°; S6-C7-C11-C12 -69°; N2 on C3 axial; C4 on C3 equatorial; C16 on C17 equatorial; C20 on C19 equatorial; hydrogen bond N15-H···N2 2.11 Å", "relative_energy_kj_per_mol": 7.6}
{"conformer": "3", "shape": "C1-N2-C3-C4 -64°; C4-C5-S6-C7 71°; C5-S6-C7-C8 -93°; S6-C7-C8-C9 -69°; S6-C7-C11-C12 73°; N2 on C3 axial; C4 on C3 equatorial; C16 on C17 equatorial; C20 on C19 equatorial; hydrogen bond N15-H···O10 2.09 Å", "relative_energy_kj_per_mol": 8.1}
{"conformer": "4", "shape": "C1-N2-C3-C4 -75°; C4-C5-S6-C7 -56°; C5-S6-C7-C8 162°; S6-C7-C8-C9 -156°; S6-C7-C11-C12 -78°; N2 on C3 axial; C4 on C3 equatorial; C16 on C17 equatorial; C20 on C19 equatorial; hydrogen bond N15-H···N2 1.95 Å", "relative_energy_kj_per_mol": 8.4}
{"conformer": "5", "shape": "C1-N2-C3-C4 -67°; C4-C5-S6-C7 179°; C5-S6-C7-C8 172°; S6-C7-C8-C9 -92°; S6-C7-C11-C12 101°; N2 on C3 axial; C4 on C3 equatorial; C16 on C17 equatorial; C20 on C19 equatorial; hydrogen bond N15-H···O10 2.27 Å", "relative_energy_kj_per_mol": 10.0}